# Conformers, computed (gas phase, atoms numbered as in the SMILES, hydrogens last, ±0.004 eV)

## COc1ccc([C@@H](F)CC(=O)O)cc1

| conformer | shape | ΔE (eV) |
| --- | --- | --- |
| 1 | C1-O2-C3-C4 2°; C5-C6-C7-F8 140°; C6-C7-C9-C10 71°; C7-C9-C10-O11 25°; C9-C10-O12-H23 -178° | 0.000 |
| 2 | C1-O2-C3-C4 1°; C5-C6-C7-F8 -40°; C6-C7-C9-C10 71°; C7-C9-C10-O11 26°; C9-C10-O12-H23 -178° | 0.006 |
| 3 | C1-O2-C3-C4 180°; C5-C6-C7-F8 -47°; C6-C7-C9-C10 173°; C7-C9-C10-O11 -33°; C9-C10-O12-H23 178° | 0.017 |
| 4 | C1-O2-C3-C4 -179°; C5-C6-C7-F8 157°; C6-C7-C9-C10 172°; C7-C9-C10-O11 -33°; C9-C10-O12-H23 178° | 0.021 |
| 5 | C1-O2-C3-C4 -180°; C5-C6-C7-F8 134°; C6-C7-C9-C10 60°; C7-C9-C10-O11 -128°; C9-C10-O12-H23 180° | 0.042 |

## COc1ccc([C@@H](F)CC(C)=O)cc1

| conformer | shape | ΔE (eV) |
| --- | --- | --- |
| 1 | C1-O2-C3-C4 180°; C5-C6-C7-F8 -41°; C6-C7-C9-C10 73°; C7-C9-C10-C11 -157° | 0.000 |
| 2 | C1-O2-C3-C4 -179°; C5-C6-C7-F8 146°; C6-C7-C9-C10 72°; C7-C9-C10-C11 -155° | 0.009 |
| 3 | C1-O2-C3-C4 0°; C5-C6-C7-F8 -30°; C6-C7-C9-C10 177°; C7-C9-C10-C11 108° | 0.024 |
| 4 | C1-O2-C3-C4 1°; C5-C6-C7-F8 -33°; C6-C7-C9-C10 175°; C7-C9-C10-C11 118° | 0.024 |

## COc1ccc([C@@H](F)CC(F)F)cc1

| conformer | shape | ΔE (eV) |
| --- | --- | --- |
| 1 | C1-O2-C3-C4 -178°; C5-C6-C7-F8 163°; C6-C7-C9-C10 178°; C7-C9-C10-F11 180° | 0.000 |
| 2 | C1-O2-C3-C4 180°; C5-C6-C7-F8 -44°; C6-C7-C9-C10 60°; C7-C9-C10-F11 60° | 0.007 |
| 3 | C1-O2-C3-C4 -178°; C5-C6-C7-F8 141°; C6-C7-C9-C10 60°; C7-C9-C10-F11 60° | 0.012 |
| 4 | C1-O2-C3-C4 -179°; C5-C6-C7-F8 161°; C6-C7-C9-C10 -49°; C7-C9-C10-F11 -66° | 0.078 |
| 5 | C1-O2-C3-C4 -179°; C5-C6-C7-F8 167°; C6-C7-C9-C10 -60°; C7-C9-C10-F11 -165° | 0.086 |

## COc1ccc([C@@H](F)COC(F)(F)F)cc1

| conformer | shape | ΔE (eV) |
| --- | --- | --- |
| 1 | C1-O2-C3-C4 -177°; C5-C6-C7-F8 141°; C6-C7-C9-O10 174°; C7-C9-O10-C11 171°; C9-O10-C11-F12 -63° | 0.000 |
| 2 | C1-O2-C3-C4 0°; C5-C6-C7-F8 -24°; C6-C7-C9-O10 172°; C7-C9-O10-C11 -179°; C9-O10-C11-F12 61° | 0.001 |
| 3 | C1-O2-C3-C4 -179°; C5-C6-C7-F8 -33°; C6-C7-C9-O10 174°; C7-C9-O10-C11 176°; C9-O10-C11-F12 -60° | 0.002 |
| 4 | C1-O2-C3-C4 1°; C5-C6-C7-F8 137°; C6-C7-C9-O10 67°; C7-C9-O10-C11 -170°; C9-O10-C11-F12 -178° | 0.024 |
| 5 | C1-O2-C3-C4 -1°; C5-C6-C7-F8 -39°; C6-C7-C9-O10 66°; C7-C9-O10-C11 -170°; C9-O10-C11-F12 -59° | 0.029 |

## COc1ccc([C@@H](F)CSC)cc1

| conformer | shape | ΔE (eV) |
| --- | --- | --- |
| 1 | C1-O2-C3-C4 -178°; C5-C6-C7-F8 139°; C6-C7-C9-S10 65°; C7-C9-S10-C11 -90° | 0.000 |
| 2 | C1-O2-C3-C4 1°; C5-C6-C7-F8 143°; C6-C7-C9-S10 175°; C7-C9-S10-C11 80° | 0.034 |
| 3 | C1-O2-C3-C4 0°; C5-C6-C7-F8 -32°; C6-C7-C9-S10 173°; C7-C9-S10-C11 79° | 0.035 |
| 4 | C1-O2-C3-C4 1°; C5-C6-C7-F8 140°; C6-C7-C9-S10 71°; C7-C9-S10-C11 81° | 0.057 |
| 5 | C1-O2-C3-C4 -179°; C5-C6-C7-F8 143°; C6-C7-C9-S10 71°; C7-C9-S10-C11 79° | 0.061 |

## COc1ccc([C@@H](F)Cc2ccc(N)cc2)cc1

| conformer | shape | ΔE (eV) |
| --- | --- | --- |
| 1 | C1-O2-C3-C4 1°; C5-C6-C7-F8 142°; C6-C7-C9-C10 64°; C7-C9-C10-C11 83°; C12-C13-N14-H29 27° | 0.000 |
| 2 | C1-O2-C3-C4 -179°; C5-C6-C7-F8 148°; C6-C7-C9-C10 64°; C7-C9-C10-C11 -95°; C12-C13-N14-H29 -27° | 0.007 |
| 3 | C1-O2-C3-C4 -178°; C5-C6-C7-F8 148°; C6-C7-C9-C10 65°; C7-C9-C10-C11 -94°; C12-C13-N14-H29 -26° | 0.007 |
| 4 | C1-O2-C3-C4 0°; C5-C6-C7-F8 -30°; C6-C7-C9-C10 -55°; C7-C9-C10-C11 94°; C12-C13-N14-H29 27° | 0.018 |
| 5 | C1-O2-C3-C4 1°; C5-C6-C7-F8 152°; C6-C7-C9-C10 -55°; C7-C9-C10-C11 94°; C12-C13-N14-H29 156° | 0.028 |